## Electron affinities of radicals (computed, gas phase, 298.15 K, ±0.4 kcal/mol)

radical: anion, electron affinity (kcal/mol)
- O=C(CO)[C](O)Cl: O=C(CO)[C-](O)Cl, 47.0
- O=C([CH]O)C(O)Cl: O=C([CH-]O)C(O)Cl, 52.8